Reaction enthalpies from bond strengths (calculated, isolated molecules, 298.15 K, bond dissociation enthalpies in kJ/mol, from a machine-learned potential, ±2 kJ/mol)

C#Cc1ncc(O)cn1 + hydrogen peroxide, OO -> hydroxyacetylene, C#CO + Oc1cnc(O)nc1
Broken: C-C in C#Cc1ncc(O)cn1 561, O-O in hydrogen peroxide, OO 210
Formed: C-O in hydroxyacetylene, C#CO 512, C-O in Oc1cnc(O)nc1 490
ΔH = 771 - 1002 = -231 kJ/mol